**Conformers of CC(C)(C)[C@]1(OC(F)(F)F)CN[C@@H](CCc2nnn[nH]2)S[C@H]1Cl (computed, isolated molecules, atoms numbered as in the SMILES, hydrogens last, ±0.1 kcal/mol)**

conformer	shape	ΔE (kcal/mol)
1	C1-C2-C5-O6 -149°; C2-C5-O6-C7 -79°; C5-O6-C7-F8 -58°; N12-C13-C14-C15 87°; C13-C14-C15-C16 -61°; C2 on C5 equatorial; O6 on C5 axial; C14 on C13 equatorial; Cl23 on C22 equatorial	0.00
2	C1-C2-C5-O6 -46°; C2-C5-O6-C7 -126°; C5-O6-C7-F8 -51°; N12-C13-C14-C15 178°; C13-C14-C15-C16 60°	0.00
3	C1-C2-C5-O6 -168°; C2-C5-O6-C7 -129°; C5-O6-C7-F8 74°; N12-C13-C14-C15 61°; C13-C14-C15-C16 -80°	0.11
4	C1-C2-C5-O6 72°; C2-C5-O6-C7 -126°; C5-O6-C7-F8 -50°; N12-C13-C14-C15 -175°; C13-C14-C15-C16 175°	1.18
5	C1-C2-C5-O6 79°; C2-C5-O6-C7 -71°; C5-O6-C7-F8 83°; N12-C13-C14-C15 -49°; C13-C14-C15-C16 -49°; hydrogen bond N20-H···N12 2.29 Å	2.60